Calculated positions (Å), relaxed molecules. Atoms in the order of the SMILES, hydrogens last

## C#CC[C@@H]1C(=O)OC[C@H]1C1CC1

C1: at (-3.005, 1.313, 0.200)
C2: at (-2.288, 0.555, 0.802)
C3: at (-1.387, -0.355, 1.508)
C4: at (0.083, 0.008, 1.319)
C5: at (0.463, 1.300, 2.022)
O6: at (0.023, 1.733, 3.046)
O7: at (1.427, 1.931, 1.311)
C8: at (1.768, 1.156, 0.149)
C9: at (0.570, 0.246, -0.105)
C10: at (0.891, -0.987, -0.893)
C11: at (-0.206, -1.667, -1.663)
C12: at (0.875, -0.921, -2.395)
H13: at (-3.652, 1.983, -0.311)
H14: at (-1.557, -1.373, 1.155)
H15: at (-1.615, -0.328, 2.574)
H16: at (0.691, -0.778, 1.781)
H17: at (1.973, 1.849, -0.662)
H18: at (2.668, 0.579, 0.367)
H19: at (-0.196, 0.820, -0.633)
H20: at (1.639, -1.633, -0.449)
H21: at (-1.187, -1.216, -1.625)
H22: at (-0.198, -2.745, -1.714)
H23: at (1.607, -1.497, -2.938)
H24: at (0.611, 0.025, -2.845)

Double bond: C5=O6
Triple bond: C1#C2

## CCC(=C=O)[Si](C)(C)C

C1: at (-0.390, -1.829, -2.159)
C2: at (-1.213, -1.343, -0.971)
C3: at (-0.913, 0.103, -0.593)
C4: at (-1.510, 1.102, -1.195)
O5: at (-2.020, 2.019, -1.701)
Si6: at (0.327, 0.563, 0.714)
C7: at (1.971, -0.222, 0.302)
C8: at (-0.258, -0.098, 2.359)
C9: at (0.479, 2.421, 0.773)
H10: at (-0.619, -1.244, -3.048)
H11: at (0.676, -1.728, -1.961)
H12: at (-0.601, -2.876, -2.375)
H13: at (-1.008, -1.970, -0.102)
H14: at (-2.275, -1.461, -1.184)
H15: at (1.882, -1.306, 0.222)
H16: at (2.705, -0.007, 1.082)
H17: at (2.362, 0.154, -0.644)
H18: at (0.475, 0.110, 3.142)
H19: at (-0.404, -1.178, 2.324)
H20: at (-1.205, 0.359, 2.652)
H21: at (0.824, 2.822, -0.181)
H22: at (1.194, 2.721, 1.540)
H23: at (-0.477, 2.891, 1.006)

Double bonds: C3=C4, C4=O5